# Tautomers (calculated, isolated molecules, 298.15 K, machine-learned potential, ±2 kJ/mol)

tautomer A: tautomer B; ΔH (A to B) (kJ/mol); ΔG (A to B) (kJ/mol)
CC(C)COc1cccc(C(=N)O)c1: CC(C)COc1cccc(C(N)=O)c1; -50; -52
C=C(O)ONCF: CC(=O)ONCF; -113; -114